Reaction enthalpies from bond strengths, computed (gas phase, 298.15 K, bond dissociation enthalpies in kcal/mol, machine-learned potential, ±0.5 kcal/mol)

O=C(C[SiH3])C(O)S + hydrogen peroxide, OO → O=C(O)C(O)S + OC[SiH3]: ΔH -59.1 kcal/mol
  broken: C-C in O=C(C[SiH3])C(O)S 87.2, O-O in hydrogen peroxide, OO 50.1
  formed: C-O in O=C(O)C(O)S 109.9, C-O in OC[SiH3] 86.5